Conformers of C#Cc1cc([C@@H](O)[C@@H]2CC[C@@H]3CCCC[C@@H]32)ccc1C (calculated, gas phase, atoms numbered as in the SMILES, hydrogens last, from a machine-learned potential, ±0.4 kJ/mol)

conformer  shape                                                                                          ΔE (kJ/mol)
1          C4-C5-C6-O7 145°; C5-C6-O7-H24 -55°; C5-C6-C8-C9 -74°; C10 on C11 axial; C8 on C16 equatorial  0.00
2          C4-C5-C6-O7 161°; C5-C6-O7-H24 83°; C5-C6-C8-C9 -69°; C10 on C11 axial; C8 on C16 equatorial   6.74
3          C4-C5-C6-O7 158°; C5-C6-O7-H24 -59°; C5-C6-C8-C9 54°; C10 on C11 axial; C8 on C16 equatorial   7.74
4          C4-C5-C6-O7 -57°; C5-C6-O7-H24 -49°; C5-C6-C8-C9 -180°                                         9.64
5          C4-C5-C6-O7 158°; C5-C6-O7-H24 92°; C5-C6-C8-C9 57°; C10 on C11 axial; C8 on C16 equatorial    12.76